Bonds broken and formed (calculated, gas phase, 298.15 K, bond dissociation enthalpies in kJ/mol, ±1.8 kJ/mol)

OB(O)CCF + N → NCF + CB(O)O: ΔH 7.8 kJ/mol
  broken: C-C in OB(O)CCF 373.4, N-H in N 448.6
  formed: C-N in NCF 401.0, C-H in CB(O)O 413.2